# Computed electron affinities of radicals (isolated molecules, 298.15 K, from a machine-learned potential, ±1.9 kJ/mol)

| radical | anion | electron affinity (kJ/mol) |
| --- | --- | --- |
| [NH]NC(F)(F)C1CO1 | [NH-]NC(F)(F)C1CO1 | 84 |
| N[N]C(F)(F)C1CO1 | N[N-]C(F)(F)C1CO1 | 145 |
| CSCC(C)(C)C([NH])=O | CSCC(C)(C)C([NH-])=O | 288 |